Geometry (calculated, gas phase, Å, at the energy minimum):

24
C7H12NO3P
C 1.327 -0.350 0.369
H 1.075 -1.844 -1.305
H -1.365 1.227 0.439
H -0.836 2.598 1.415
C 0.650 -1.226 1.437
H -1.562 0.433 -3.548
H -0.712 0.956 2.073
H 3.107 1.680 1.714
N -0.101 -1.866 0.478
P 1.052 1.480 0.428
O -1.308 -2.332 -2.091
H -2.802 -0.852 -3.569
H 1.781 1.109 2.752
O 0.719 -1.344 2.630
H -2.766 0.364 -2.271
C -2.161 -0.243 -2.942
O -0.380 -0.404 -1.416
C -0.627 1.557 1.167
H -0.664 -2.700 0.500
C 0.515 -1.194 -0.638
C -1.267 -1.129 -2.134
H 1.879 2.817 2.263
C 2.047 1.789 1.943
H 2.400 -0.526 0.307

Structure: CC(=O)O[C@@H]1NC(=O)[C@@H]1P(C)C